Electron affinities of radicals (computed, gas phase, 298.15 K, ±2 kJ/mol)

radical,anion,electron affinity (kJ/mol)
CSC1CCC[C]1C#N,CSC1CCC[C-]1C#N,152.6
CC#CN1C(=O)[CH]C(=O)NC1=O,CC#Cn1c(=O)[cH-]c(=O)[nH]c1=O,345.8
CC#CN1C(=O)CC(=O)[N]C1=O,CC#CN1C(=O)CC(=O)[N-]C1=O,425.9
[C]#CCCCCSC,[C-]#CCCCCSC,300.2
[O]C(=O)C=Cc1ccccc1,O=C([O-])C=Cc1ccccc1,340.5